Relaxed molecules, calculated positions (Å). Atoms in the order of the SMILES, hydrogens last

CC(=O)c1cccc(Cc2ccc(C)cc2)c1

Angles: C1–C2–O3 121°, C1–C2–C4 119°, O3–C2–C4 121°, C2–C4–C5 118°, C2–C4–C17 122°, C5–C4–C17 120°, C4–C5–C6 120°, C5–C6–C7 120°, C6–C7–C8 121°, C7–C8–C9 121°, C7–C8–C17 119°, C9–C8–C17 120°, C8–C9–C10 113°, C9–C10–C11 121°, C9–C10–C16 121°, C11–C10–C16 118°, C10–C11–C12 121°, C11–C12–C13 121°, C12–C13–C14 121°, C12–C13–C15 118°, C14–C13–C15 121°, C13–C15–C16 121°, C10–C16–C15 121°, C4–C17–C8 121°

33
CC(=O)c1cccc(Cc2ccc(C)cc2)c1
C 2.330 2.806 0.676
C 2.903 1.746 1.583
O 4.035 1.838 2.012
C 2.044 0.577 1.947
C 2.583 -0.414 2.774
C 1.814 -1.509 3.127
C 0.505 -1.624 2.659
C -0.048 -0.648 1.836
C -1.463 -0.765 1.324
C -1.566 -0.627 -0.176
C -0.802 -1.438 -1.017
C -0.894 -1.318 -2.396
C -1.752 -0.385 -2.982
C -1.864 -0.276 -4.477
C -2.509 0.425 -2.143
C -2.418 0.305 -0.757
C 0.737 0.451 1.484
H 1.443 3.254 1.126
H 2.031 2.374 -0.279
H 3.084 3.570 0.514
H 3.600 -0.300 3.120
H 2.226 -2.278 3.763
H -0.092 -2.484 2.934
H -2.084 0.003 1.790
H -1.871 -1.728 1.635
H -0.118 -2.158 -0.585
H -0.289 -1.955 -3.029
H -2.262 0.694 -4.769
H -2.530 -1.042 -4.874
H -0.894 -0.405 -4.954
H -3.176 1.161 -2.572
H -3.017 0.948 -0.125
H 0.316 1.203 0.829

Cc1ccc(C(=O)/C=C\[C@H](O)OC(F)(F)F)cc1

Angles: C1–C2–C3 120°, C1–C2–C18 121°, C3–C2–C18 119°, C2–C3–C4 121°, C3–C4–C5 120°, C4–C5–C6 119°, C4–C5–C17 119°, C6–C5–C17 122°, C5–C6–O7 121°, C5–C6–C8 118°, O7–C6–C8 121°, C6–C8–C9 125°, C8–C9–C10 127°, C9–C10–O11 114°, C9–C10–O12 105°, O11–C10–O12 112°, C10–O12–C13 116°, O12–C13–F14 113°, O12–C13–F15 108°, O12–C13–F16 112°, F14–C13–F15 109°, F14–C13–F16 107°, F15–C13–F16 108°, C5–C17–C18 120°, C2–C18–C17 121°

29
Cc1ccc(C(=O)/C=C\[C@H](O)OC(F)(F)F)cc1
C 0.699 3.424 3.624
C 0.748 2.359 2.567
C 1.392 2.604 1.349
C 1.433 1.639 0.359
C 0.834 0.391 0.568
C 0.876 -0.608 -0.525
O 1.262 -0.291 -1.643
C 0.475 -2.006 -0.218
C -0.152 -2.832 -1.064
C -0.626 -2.505 -2.460
O 0.378 -2.201 -3.340
O -1.559 -1.402 -2.299
C -2.567 -1.356 -3.181
F -2.162 -1.306 -4.447
F -3.288 -0.277 -2.927
F -3.372 -2.427 -3.079
C 0.189 0.140 1.778
C 0.147 1.119 2.764
H 0.102 4.270 3.288
H 0.262 3.045 4.545
H 1.699 3.796 3.846
H 1.864 3.563 1.182
H 1.921 1.827 -0.585
H 0.724 -2.374 0.768
H -0.366 -3.839 -0.728
H -1.173 -3.349 -2.873
H 0.916 -1.507 -2.919
H -0.299 -0.808 1.951
H -0.362 0.916 3.697

CO/C(CN(C)C)=N\CC1CCC1

Angles: C1–O2–C3 119°, O2–C3–C4 119°, O2–C3–N8 121°, C4–C3–N8 120°, C3–C4–N5 112°, C4–N5–C6 111°, C4–N5–C7 110°, C6–N5–C7 110°, C3–N8–C9 118°, N8–C9–C10 111°, C9–C10–C11 119°, C9–C10–C13 119°, C11–C10–C13 88°, C10–C11–C12 88°, C11–C12–C13 88°, C10–C13–C12 88°

33
CO/C(CN(C)C)=N\CC1CCC1
C 0.916 -3.060 -1.214
O 1.150 -1.891 -0.431
C 0.390 -0.787 -0.650
C -0.811 -0.885 -1.550
N -1.867 -1.698 -0.955
C -2.426 -1.040 0.216
C -2.910 -1.942 -1.935
N 0.658 0.310 -0.075
C 1.814 0.343 0.810
C 1.920 1.686 1.498
C 0.687 2.236 2.250
C 1.071 3.648 1.752
C 1.911 2.974 0.645
H -0.123 -3.370 -1.146
H 1.565 -3.823 -0.797
H 1.193 -2.887 -2.255
H -1.143 0.143 -1.746
H -0.534 -1.337 -2.504
H -2.885 -0.072 -0.037
H -3.186 -1.681 0.658
H -1.647 -0.860 0.953
H -2.496 -2.479 -2.788
H -3.367 -1.009 -2.300
H -3.691 -2.554 -1.489
H 1.738 -0.453 1.558
H 2.725 0.140 0.237
H 2.789 1.680 2.159
H -0.225 1.889 1.768
H 0.625 2.067 3.324
H 0.266 4.312 1.444
H 1.705 4.165 2.471
H 1.318 2.816 -0.255
H 2.868 3.420 0.382

CC[C@@H]1C=C[C@H](N(C)C)C=C1

Angles: C1–C2–C3 114°, C2–C3–C4 112°, C2–C3–C11 112°, C4–C3–C11 112°, C3–C4–C5 124°, C4–C5–C6 124°, C5–C6–N7 110°, C5–C6–C10 112°, N7–C6–C10 114°, C6–N7–C8 113°, C6–N7–C9 112°, C8–N7–C9 111°, C6–C10–C11 124°, C3–C11–C10 124°

28
CC[C@@H]1C=C[C@H](N(C)C)C=C1
C 2.663 -0.299 -0.545
C 2.730 0.232 0.880
C 1.349 0.418 1.534
C 0.613 -0.883 1.644
C -0.627 -1.084 1.200
C -1.464 -0.029 0.539
N -2.026 -0.559 -0.714
C -1.017 -0.771 -1.739
C -3.108 0.260 -1.226
C -0.709 1.264 0.381
C 0.537 1.454 0.818
H 3.661 -0.396 -0.969
H 2.084 0.367 -1.184
H 2.188 -1.280 -0.573
H 3.317 -0.448 1.501
H 3.249 1.193 0.892
H 1.539 0.786 2.550
H 1.147 -1.701 2.115
H -1.096 -2.054 1.302
H -2.336 0.157 1.177
H -0.583 0.167 -2.113
H -1.472 -1.297 -2.577
H -0.211 -1.384 -1.342
H -2.780 1.248 -1.578
H -3.574 -0.252 -2.067
H -3.861 0.400 -0.451
H -1.222 2.077 -0.118
H 1.013 2.417 0.663